Computed geometry (isolated molecules, Å, at the energy minimum)

21
C7H7N3O3S
H -3.367 0.982 -1.533
H -1.714 -2.031 -2.827
H 3.123 -1.032 0.489
C 2.380 -0.811 1.233
H 0.554 -0.935 3.970
N -0.465 -0.305 -1.518
N -2.373 -1.316 -2.561
O 0.658 0.202 2.253
H 2.664 -2.299 2.899
N -2.383 0.806 -1.439
O 0.932 2.636 0.517
S 1.186 1.367 -0.091
H -1.723 2.508 -0.273
O 2.250 1.182 -1.023
C 2.134 -1.463 2.480
C 1.462 0.185 1.159
C -1.482 1.569 -0.734
C 1.086 -0.811 3.046
H -2.885 -0.995 -3.369
C -0.318 0.864 -0.799
C -1.720 -0.303 -1.879

Structure: Nc1nc(S(=O)(=O)c2ccco2)c[nH]1

34
C10H13N7O3S
C 0.149 -2.655 -1.867
C 0.643 0.825 6.761
H 1.141 -2.129 -5.137
H 2.193 -2.310 -3.733
H -0.005 -0.233 -4.074
H -1.472 4.584 -0.152
H 1.736 0.075 -4.112
O 0.830 1.214 5.474
C -0.387 0.758 2.826
H 1.511 0.692 7.379
H 0.901 0.564 -1.987
H 1.099 -2.988 -1.442
N -1.507 3.715 -0.656
C 0.150 -2.894 -3.374
H -0.839 -2.656 -3.776
N -0.602 1.291 1.576
N 1.036 -0.412 -2.221
C -1.074 2.626 0.046
S 0.076 -1.002 0.235
C -0.443 1.261 5.041
N -0.592 0.665 7.076
H -1.170 3.762 -1.600
H 0.334 -3.948 -3.582
O -0.016 -0.358 3.036
H -0.652 -3.216 -1.385
C 1.193 -2.015 -4.054
N -0.727 1.466 -0.607
O -0.657 1.690 3.785
C 0.968 -0.562 -3.677
H -1.021 -0.838 -1.868
C -0.017 -1.170 -1.573
N -1.327 0.959 5.916
N -1.012 2.594 1.354
C -0.439 0.642 0.373

Structure: Nc1nc(S[C@@H]2CCCCN2)n(C(=O)Oc2nnco2)n1